# Computed reaction enthalpies from bond strengths (gas phase, 298.15 K, bond dissociation enthalpies in kJ/mol, ±2 kJ/mol)

CC(=O)OC1CCCC(O)O1 + ClCl -> Cl + CC(=O)OC1CCC(Cl)C(O)O1; broken H-C in CC(=O)OC1CCCC(O)O1 424, Cl-Cl in ClCl 242; formed H-Cl in Cl 431, C-Cl in CC(=O)OC1CCC(Cl)C(O)O1 359; ΔH 666 - 790 = -124 kJ/mol